Calculated geometry (gas phase, Å, at the energy minimum)

CC[C@H]1N[C@H]1CC, C6H13N:

Rotational constants (GHz): 6.273, 1.320, 1.232

20
CC[C@H]1N[C@H]1CC
H 1.214 1.709 -3.115
H 0.736 -0.769 2.898
H 0.447 0.168 -3.492
C -0.299 -0.476 -0.918
C -0.596 -0.736 0.508
H -0.865 1.405 -1.738
N 0.714 -1.111 -0.055
C -0.242 -0.290 2.938
H -0.976 -1.043 3.227
H 0.566 1.457 -0.719
H 1.865 0.212 -2.444
C -0.586 0.314 1.583
H -0.218 0.470 3.718
H -0.802 -1.131 -1.622
H 0.749 -2.108 -0.230
H 0.142 1.082 1.329
C 0.053 0.872 -1.481
H -1.284 -1.555 0.697
H -1.566 0.795 1.623
C 0.947 0.736 -2.707

CCN(c1cc(O)n(C)n1)[C@H](Cl)S(=O)(=O)[C@H]1CCO[C@@H](C)CC1, C14H24ClN3O4S:

Rotational constants (GHz): 0.412, 0.115, 0.103

47
CCN(c1cc(O)n(C)n1)[C@H](Cl)S(=O)(=O)[C@H]1CCO[C@@H](C)CC1
O 2.475 -5.798 1.279
H 1.920 -0.747 -2.764
C 0.175 -0.856 -0.878
H 0.357 3.507 -1.171
H 0.495 -5.679 2.708
H -1.402 6.527 1.313
C 2.000 -1.740 -2.333
H -0.263 5.306 1.902
H -3.285 2.399 0.541
C -1.475 4.243 -0.320
N 0.366 -3.088 0.649
H -1.172 5.207 -0.730
C -0.736 1.827 -0.424
N 0.783 -4.221 1.284
C -2.558 2.166 1.326
H 1.573 -3.792 -2.897
O 1.216 1.290 -2.092
H -0.035 -4.052 3.187
C 2.320 -3.832 -0.255
H -2.239 3.855 -0.998
H 0.320 3.417 0.585
Cl -1.189 -0.954 -2.089
H 3.196 -3.909 -0.871
C 0.012 -4.768 2.370
H -0.272 -1.075 0.087
C -2.073 4.498 1.068
C 1.930 -4.676 0.765
N 1.231 -1.736 -1.089
C -1.444 1.270 0.806
H -1.720 5.669 2.830
C 1.543 -2.795 -3.332
S 0.740 0.878 -0.801
H -0.720 1.137 1.612
H -3.089 1.638 2.118
O 1.621 0.927 0.330
C -1.318 5.569 1.824
O -2.038 3.347 1.901
H 0.527 -2.595 -3.663
H -3.118 4.809 0.945
C 1.298 -2.858 -0.265
H 3.315 -5.955 0.844
C -0.281 3.287 -0.315
H 2.199 -2.781 -4.201
H -1.363 1.718 -1.311
H 3.049 -1.888 -2.071
H -0.996 -4.992 2.027
H -1.877 0.295 0.572

CCN(c1cc(O)n(C)n1)[C@H](Cl)S(=O)(=O)[C@@H]1CCO[C@H](C)CC1, C14H24ClN3O4S:

Rotational constants (GHz): 0.242, 0.208, 0.143

47
CCN(c1cc(O)n(C)n1)[C@H](Cl)S(=O)(=O)[C@@H]1CCO[C@H](C)CC1
C 2.129 -0.917 2.619
H 3.580 0.361 3.540
H -2.632 4.642 -1.180
H -3.507 0.186 0.053
H -3.197 2.042 -1.394
O 1.182 0.139 2.617
C -1.357 3.258 -1.328
H 3.876 -1.366 3.793
H -3.232 -0.037 -2.525
C 0.697 -2.031 0.358
N -1.392 -0.286 -1.568
H -1.298 -1.385 0.900
H -3.274 -1.567 0.122
O 0.935 -3.349 -1.874
H 1.599 3.730 -2.321
C -0.349 -1.063 -2.114
C -2.780 -0.707 -1.789
H 0.087 0.650 0.950
N 0.083 1.563 -1.487
H 1.769 3.451 -0.575
H -2.753 -1.699 -2.229
C 1.922 -1.161 0.072
N -0.067 2.913 -1.374
C -0.312 -1.425 1.356
H 1.601 -0.160 -0.212
C 2.849 -1.080 1.285
H 3.540 -0.246 1.149
H 1.042 -3.003 0.727
C -2.125 2.113 -1.406
O -1.333 -3.190 -0.867
H 3.450 -1.992 1.347
H 2.586 -0.544 4.687
H 0.759 4.788 -1.167
C 1.090 3.773 -1.360
H 0.578 -0.500 -2.082
H 1.621 -1.858 2.861
H -0.820 0.344 2.426
H -4.649 -0.894 -0.750
S -0.061 -2.597 -1.172
H -0.408 -2.084 2.218
O -1.678 4.564 -1.227
H 2.472 -1.579 -0.772
C 0.011 -0.012 1.814
C -3.597 -0.742 -0.509
Cl -0.588 -1.531 -3.839
C 3.104 -0.600 3.732
C -1.157 1.090 -1.505

CCN(c1cc(O)n(C)n1)[C@H](Cl)S(=O)(=O)[C@@H]1CCO[C@@H](C)CC1, C14H24ClN3O4S:

Rotational constants (GHz): 0.422, 0.119, 0.104

47
CCN(c1cc(O)n(C)n1)[C@H](Cl)S(=O)(=O)[C@@H]1CCO[C@@H](C)CC1
C 0.228 1.847 -2.579
H -0.336 -4.046 0.796
O 1.083 1.722 1.874
H 2.051 4.824 -0.277
H 0.530 -3.537 2.242
C -0.259 -3.252 1.539
H -0.518 0.226 -6.354
H 2.569 3.155 -0.005
O 0.237 2.529 -6.036
O -1.520 -3.171 2.173
H 0.815 3.839 -3.456
H -0.291 0.374 3.404
H -0.081 4.033 -1.269
H -1.945 -4.877 4.167
S 1.062 0.616 0.959
N 0.372 2.004 -1.204
H 0.912 -2.111 0.144
H 1.399 -1.119 2.306
C -0.599 -1.695 3.935
C -1.522 -2.854 3.562
H -1.560 -0.416 2.479
O 2.272 0.222 0.294
C -0.571 -0.557 2.913
H 0.078 -1.004 -5.220
H -0.227 -4.457 4.210
N -0.176 0.905 -4.442
C -0.102 0.969 -0.400
C -1.235 -4.086 4.401
H -0.944 -1.313 4.897
N -0.169 0.692 -3.095
H 0.128 3.359 0.338
C -0.581 -0.147 -5.338
C 1.983 3.803 -0.653
H 0.533 3.440 -6.079
H 2.418 3.773 -1.651
C 0.083 -1.946 0.835
C 0.197 2.154 -4.741
H -1.603 -0.445 -5.118
C 0.455 -0.843 1.818
H 0.417 -2.063 4.105
H -2.551 -2.535 3.737
C 0.532 3.356 -0.671
H -1.308 -3.851 5.463
H -0.798 -1.658 0.258
C 0.476 2.826 -3.567
H -0.174 0.063 -0.994
Cl -1.760 1.254 0.296

O=C[C@H](/C=C/B(O)O)C1CCC1, C8H13BO3:

Rotational constants (GHz): 1.334, 0.448, 0.369

25
O=C[C@H](/C=C/B(O)O)C1CCC1
C -0.369 0.946 0.187
H 0.259 1.546 -0.473
C -1.309 1.879 0.910
H 1.545 -1.671 0.674
O -1.571 -1.785 -3.937
H 3.571 0.204 1.721
O -2.674 -2.180 -1.915
C -0.947 -0.351 -1.891
H -3.103 -2.841 -2.461
C 1.693 -0.596 0.740
H -0.108 -0.308 1.930
C -1.129 -0.081 -0.592
O -1.202 3.080 0.918
B -1.748 -1.470 -2.617
H 2.057 -0.227 -0.219
H -2.114 1.381 1.485
C 2.529 -0.038 1.914
H -1.861 -0.663 -0.038
H 1.245 1.486 3.007
H 2.470 -0.688 2.785
H -0.907 -1.250 -4.370
C 1.528 1.134 2.018
H -0.210 0.241 -2.429
C 0.513 0.267 1.238
H 1.844 1.986 1.416

O=C[C@H](/C=C\B(O)O)C1CCC1, C8H13BO3:

Rotational constants (GHz): 1.470, 0.527, 0.451

25
O=C[C@H](/C=C\B(O)O)C1CCC1
H -2.043 -0.673 0.471
C 0.048 -1.276 0.578
C -0.269 -2.496 -0.317
H 0.492 -3.267 -0.426
H -0.590 -2.171 -1.308
H -0.850 4.477 -1.689
H -0.121 0.274 -0.899
O 0.512 2.561 -1.991
H 0.729 -1.567 1.384
H 0.819 0.854 1.941
C 0.539 0.002 -0.073
O -0.708 4.155 -0.795
H -2.401 -3.121 0.121
C 1.920 -0.177 -0.655
C -1.481 -2.788 0.594
H -1.219 -3.481 1.391
O 2.307 0.399 -1.648
H 1.147 1.830 -1.951
C 0.606 1.145 0.916
H 2.602 -0.855 -0.112
C -1.412 -1.323 1.079
C 0.421 2.437 0.612
H 0.466 3.135 1.442
H -1.598 -1.116 2.130
B 0.084 3.043 -0.797